Bonds broken and formed (calculated, isolated molecules, 298.15 K, bond dissociation enthalpies in kJ/mol, ±2 kJ/mol)

C=CCSC=COC + water (O) → methanol (CO) + C=CCSC=CO
Broken: C-O in C=CCSC=COC 227, O-H in water (O) 496
Formed: C-O in methanol (CO) 384, O-H in C=CCSC=CO 332
ΔH = 723 - 716 = 7 kJ/mol

Oc1nc(-c2ccccc2)co1 + hydrogen chloride (Cl) → chlorobenzene (Clc1ccccc1) + Oc1ncco1
Broken: C-C in Oc1nc(-c2ccccc2)co1 529, Cl-H in hydrogen chloride (Cl) 431
Formed: C-Cl in chlorobenzene (Clc1ccccc1) 405, C-H in Oc1ncco1 499
ΔH = 960 - 904 = 56 kJ/mol

CS(=O)(=O)C(N)C(=O)NCc1ccccc1 + methane (C) → CC(=O)C(N)S(C)(=O)=O + aminomethylbenzene (NCc1ccccc1)
Broken: C-N in CS(=O)(=O)C(N)C(=O)NCc1ccccc1 435, C-H in methane (C) 438
Formed: C-C in CC(=O)C(N)S(C)(=O)=O 369, N-H in aminomethylbenzene (NCc1ccccc1) 418
ΔH = 873 - 787 = 86 kJ/mol